Geometry and vibrations, calculated (gas phase, Å, at the energy minimum)

**C1CC[C@H]2CNC[C@@H]3CCCC[C@@]23CC1, C14H25N**

40
C1CC[C@H]2CNC[C@@H]3CCCC[C@@]23CC1 C14H25N
C -2.5461 1.4725 0.6703
C -1.8876 1.1579 2.0132
C -0.3532 1.2811 2.0551
C 0.3686 1.1894 0.7136
C 1.8616 1.4599 0.8837
N 2.5687 1.6501 -0.3881
C 2.0279 0.8407 -1.4923
C 1.4241 -0.4187 -0.9021
C 1.2642 -1.5902 -1.8611
C 0.8935 -2.8410 -1.0633
C -0.2940 -2.6125 -0.1283
C -0.1299 -1.3629 0.7415
C 0.1246 -0.1099 -0.1115
C -1.0647 0.1650 -1.0494
C -2.4244 0.3595 -0.3739
H -3.6106 1.6350 0.8528
H -2.1633 2.4139 0.2658
H -2.3034 1.8235 2.7718
H -2.1946 0.1521 2.3061
H -0.0956 2.2549 2.4798
H 0.0556 0.5380 2.7445
H 0.0010 2.0170 0.0969
H 2.3260 0.6439 1.4450
H 2.0072 2.3604 1.4817
H 2.5371 2.6278 -0.6372
H 1.2735 1.3803 -2.0783
H 2.8405 0.5835 -2.1747
H 2.1541 -0.7615 -0.1589
H 0.5162 -1.3801 -2.6280
H 2.2081 -1.7569 -2.3850
H 0.6880 -3.6785 -1.7316
H 1.7609 -3.1252 -0.4598
H -0.4246 -3.4859 0.5133
H -1.2114 -2.5257 -0.7152
H 0.7202 -1.5039 1.4175
H -1.0110 -1.2475 1.3705
H -0.8371 1.0602 -1.6355
H -1.1813 -0.6424 -1.7719
H -3.1490 0.5562 -1.1676
H -2.7397 -0.5800 0.0904

Frequencies (harmonic, cm-1): 101, 119, 149, 185, 200, 220, 236, 292, 300, 322, 333, 353, 384, 409, 434, 455, 473, 509, 534, 556, 573, 591, 682, 752, 777, 794, 812, 853, 858, 867, 903, 912, 922, 942, 958, 968, 987, 1007, 1017, 1053, 1071, 1080, 1088, 1098, 1115, 1116, 1130, 1135, 1158, 1175, 1185, 1198, 1213, 1229, 1237, 1255, 1258, 1276, 1293, 1294, 1304, 1320, 1324, 1342, 1365, 1370, 1374, 1377, 1379, 1387, 1388, 1391, 1393, 1400, 1404, 1413, 1430, 1482, 1487, 1487, 1490, 1495, 1498, 1508, 1511, 1513, 1517, 1519, 1532, 2977, 2995, 2999, 3014, 3016, 3017, 3018, 3020, 3024, 3024, 3032, 3034, 3035, 3047, 3055, 3060, 3064, 3068, 3073, 3074, 3078, 3080, 3094, 3106, 3549
Zero-point energy: 10.250 eV
Entropy at 298.15 K (vibrations below 60 cm^-1 counted as 60): 455.5 J/(mol K)
Rotational constants (GHz): 0.791, 0.599, 0.441

**N#C[C@](N)(CC(N)=O)c1ccc([N+](=O)[O-])cc1, C10H10N4O3**

27
N#C[C@](N)(CC(N)=O)c1ccc([N+](=O)[O-])cc1 C10H10N4O3
N -2.5882 -2.1290 -0.0598
C -1.9916 -1.1406 0.0175
C -1.2353 0.1369 0.0954
N -1.8732 1.1094 0.9651
C -1.1548 0.7188 -1.3317
C -2.5198 0.8968 -1.9742
N -2.6051 0.5098 -3.2677
O -3.4611 1.3870 -1.3758
C 0.1875 -0.1425 0.5731
C 0.7767 -1.3963 0.4203
C 2.0967 -1.6054 0.7987
C 2.8086 -0.5425 1.3283
N 4.2056 -0.7559 1.7302
O 4.8094 0.1954 2.2022
O 4.6767 -1.8711 1.5652
C 2.2482 0.7139 1.4960
C 0.9288 0.9087 1.1135
H -2.0384 0.7098 1.8799
H -2.7608 1.3825 0.5559
H -0.6860 1.7001 -1.2494
H -0.5136 0.0815 -1.9395
H -1.8777 -0.0213 -3.7047
H -3.5041 0.5607 -3.7128
H 0.2044 -2.2212 0.0185
H 2.5697 -2.5687 0.6948
H 2.8388 1.5110 1.9188
H 0.4588 1.8721 1.2422

Frequencies (harmonic, cm-1): 18, 28, 48, 56, 77, 118, 134, 177, 195, 220, 275, 292, 311, 337, 362, 398, 420, 433, 463, 500, 526, 532, 533, 584, 602, 638, 658, 706, 723, 764, 778, 852, 860, 870, 891, 901, 926, 978, 994, 1009, 1035, 1069, 1104, 1123, 1134, 1152, 1200, 1239, 1260, 1290, 1325, 1345, 1364, 1387, 1424, 1438, 1464, 1532, 1588, 1634, 1645, 1652, 1658, 1764, 2274, 3062, 3120, 3194, 3215, 3236, 3236, 3476, 3578, 3604, 3745
Zero-point energy: 5.502 eV
Entropy at 298.15 K (vibrations below 60 cm^-1 counted as 60): 531.0 J/(mol K)
Rotational constants (GHz): 1.195, 0.213, 0.205

**NCc1cccc(/C=C/C[N+](=O)[O-])c1, C10H12N2O2**

26
NCc1cccc(/C=C/C[N+](=O)[O-])c1 C10H12N2O2
N 1.3456 1.2651 -3.5339
C 0.2747 0.2789 -3.6483
C -0.0279 -0.3669 -2.3192
C -0.4671 -1.6861 -2.2630
C -0.7879 -2.2712 -1.0403
C -0.6679 -1.5476 0.1353
C -0.2255 -0.2207 0.1004
C -0.0796 0.5951 1.3110
C -0.5659 0.3023 2.5216
C -0.3700 1.2059 3.6897
N 0.4192 0.5011 4.7591
O -0.0642 -0.5266 5.2073
O 1.4792 0.9959 5.1038
C 0.0957 0.3514 -1.1317
H 2.2218 0.8036 -3.3255
H 1.4685 1.7492 -4.4123
H -0.6171 0.8056 -3.9944
H 0.4774 -0.5117 -4.3787
H -0.5516 -2.2622 -3.1756
H -1.1195 -3.2994 -1.0056
H -0.8980 -2.0210 1.0795
H 0.4619 1.5270 1.1824
H -1.1281 -0.6029 2.7062
H -1.3127 1.4622 4.1702
H 0.1897 2.0999 3.4391
H 0.4494 1.3731 -1.1769

Frequencies (harmonic, cm-1): 18, 25, 47, 58, 86, 115, 165, 207, 262, 267, 298, 330, 400, 438, 452, 484, 530, 594, 609, 660, 700, 742, 772, 793, 849, 855, 909, 924, 937, 941, 989, 994, 1000, 1013, 1017, 1072, 1118, 1129, 1178, 1187, 1193, 1214, 1263, 1301, 1311, 1332, 1340, 1348, 1366, 1408, 1428, 1469, 1482, 1513, 1528, 1614, 1636, 1650, 1661, 1708, 2996, 3055, 3084, 3145, 3170, 3173, 3186, 3187, 3195, 3204, 3505, 3595
Zero-point energy: 5.729 eV
Entropy at 298.15 K (vibrations below 60 cm^-1 counted as 60): 491.9 J/(mol K)
Rotational constants (GHz): 1.593, 0.254, 0.228

**[SiH3]C1C=CC=C1, C5H8Si**

14
[SiH3]C1C=CC=C1 C5H8Si
Si -0.6516 1.7195 0.3524
C 0.0437 0.0244 0.8209
C -0.8543 -0.9926 0.2097
C -0.2109 -1.5877 -0.8228
C 1.1383 -1.0603 -0.9086
C 1.3182 -0.1429 0.0714
H 0.2517 2.7851 0.8324
H -0.7782 1.7862 -1.1134
H -1.9727 1.9118 0.9847
H 0.1279 -0.0129 1.9087
H -1.8698 -1.1720 0.5264
H -0.6285 -2.3300 -1.4850
H 1.8714 -1.3531 -1.6438
H 2.2147 0.4245 0.2671

Frequencies (harmonic, cm-1): 115, 179, 211, 444, 553, 564, 664, 717, 724, 814, 831, 841, 927, 942, 943, 952, 966, 978, 1012, 1023, 1037, 1110, 1136, 1244, 1326, 1421, 1508, 1599, 2245, 2246, 2275, 3079, 3211, 3218, 3231, 3240
Zero-point energy: 2.946 eV
Entropy at 298.15 K (vibrations below 60 cm^-1 counted as 60): 328.6 J/(mol K)
Rotational constants (GHz): 5.954, 2.331, 1.980